Bond dissociation enthalpies (computed, gas phase, 298.15 K, ±3 kJ/mol)

CC(=O)Nc1cccc(C(=O)NCS)c1

bond: radicals formed | bond dissociation enthalpy (kJ/mol)
C-H: CC(=O)Nc1[c]ccc(C(=O)NCS)c1 + hydrogen atom ([H]) | 474
C-H: CC(=O)Nc1c[c]cc(C(=O)NCS)c1 + hydrogen atom ([H]) | 473
C-H: CC(=O)Nc1cc[c]c(C(=O)NCS)c1 + hydrogen atom ([H]) | 469
C-N: CC([NH])=O + O=C(NCS)c1c[c]ccc1 | 463
C-H: CC(=O)Nc1[c]c(C(=O)NCS)ccc1 + hydrogen atom ([H]) | 462
N-H: CC(=O)Nc1cccc(C(=O)[N]CS)c1 + hydrogen atom ([H]) | 446
C-C: CC(=O)Nc1c[c]ccc1 + O=[C]NCS | 432
C-H: [CH2]C(=O)Nc1cccc(C(=O)NCS)c1 + hydrogen atom ([H]) | 410
C-N: CC(=O)Nc1cccc([C]=O)c1 + [NH]CS | 406
N-H: CC(=O)[N]c1cccc(C(=O)NCS)c1 + hydrogen atom ([H]) | 406
C-H: CC(=O)Nc1cccc(C(=O)N[CH]S)c1 + hydrogen atom ([H]) | 385
C-N: CC(=O)Nc1cccc(C([NH])=O)c1 + [CH2]S | 375
S-H: CC(=O)Nc1cccc(C(=O)NC[S])c1 + hydrogen atom ([H]) | 371
C-C: methyl radical ([CH3]) + O=[C]Nc1cccc(C(=O)NCS)c1 | 370
C-N: acetyl radical (C[C]=O) + [NH]c1cccc(C(=O)NCS)c1 | 352
C-S: [CH2]NC(=O)c1cccc(NC(C)=O)c1 + sulfanyl radical ([SH]) | 287

CC(=O)Nc1cccc(C(=O)NC[N+](=O)[O-])c1

C-H: CC(=O)Nc1[c]ccc(C(=O)NC[N+](=O)[O-])c1 + hydrogen atom ([H]) | 474
C-H: CC(=O)Nc1c[c]cc(C(=O)NC[N+](=O)[O-])c1 + hydrogen atom ([H]) | 474
C-H: CC(=O)Nc1cc[c]c(C(=O)NC[N+](=O)[O-])c1 + hydrogen atom ([H]) | 470
N-H: CC(=O)Nc1cccc(C(=O)[N]C[N+](=O)[O-])c1 + hydrogen atom ([H]) | 467
C-N: CC([NH])=O + O=C(NC[N+](=O)[O-])c1c[c]ccc1 | 465
C-H: CC(=O)Nc1[c]c(C(=O)NC[N+](=O)[O-])ccc1 + hydrogen atom ([H]) | 461
C-C: CC(=O)Nc1c[c]ccc1 + O=[C]NC[N+](=O)[O-] | 439
C-H: [CH2]C(=O)Nc1cccc(C(=O)NC[N+](=O)[O-])c1 + hydrogen atom ([H]) | 410
N-H: CC(=O)[N]c1cccc(C(=O)NC[N+](=O)[O-])c1 + hydrogen atom ([H]) | 408
C-N: CC(=O)Nc1cccc([C]=O)c1 + [NH]C[N+](=O)[O-] | 404
C-N: CC(=O)Nc1cccc(C([NH])=O)c1 + [CH2][N+](=O)[O-] | 402
C-C: methyl radical ([CH3]) + O=[C]Nc1cccc(C(=O)NC[N+](=O)[O-])c1 | 372
C-H: CC(=O)Nc1cccc(C(=O)N[CH][N+](=O)[O-])c1 + hydrogen atom ([H]) | 368
C-N: acetyl radical (C[C]=O) + [NH]c1cccc(C(=O)NC[N+](=O)[O-])c1 | 353
C-N: [CH2]NC(=O)c1cccc(NC(C)=O)c1 + O=[N+][O-] | 230

CC(=O)OCNC(=O)c1cccc(Br)c1

C-H: CC(=O)OCNC(=O)c1cc[c]c(Br)c1 + hydrogen atom ([H]) | 478
C-H: CC(=O)OCNC(=O)c1c[c]cc(Br)c1 + hydrogen atom ([H]) | 473
C-H: CC(=O)OCNC(=O)c1[c]c(Br)ccc1 + hydrogen atom ([H]) | 470
C-H: CC(=O)OCNC(=O)c1[c]ccc(Br)c1 + hydrogen atom ([H]) | 468
N-H: CC(=O)OC[N]C(=O)c1cccc(Br)c1 + hydrogen atom ([H]) | 457
C-C: CC(=O)OCN[C]=O + Brc1c[c]ccc1 | 425
C-O: acetyl radical (C[C]=O) + [O]CNC(=O)c1cccc(Br)c1 | 423
C-N: CC(=O)OC[NH] + O=[C]c1cccc(Br)c1 | 413
C-H: [CH2]C(=O)OCNC(=O)c1cccc(Br)c1 + hydrogen atom ([H]) | 412
C-N: [CH2]OC(C)=O + [NH]C(=O)c1cccc(Br)c1 | 410
C-H: CC(=O)O[CH]NC(=O)c1cccc(Br)c1 + hydrogen atom ([H]) | 409
C-C: methyl radical ([CH3]) + O=[C]OCNC(=O)c1cccc(Br)c1 | 399
C-O: CC([O])=O + [CH2]NC(=O)c1cccc(Br)c1 | 359
C-Br: CC(=O)OCNC(=O)c1c[c]ccc1 + bromine atom ([Br]) | 342